# Computed vibrations (isolated molecules, harmonic)

## CCOC#C[C@@H]1CCC[C@@]1(/C=N\O)OC(F)(F)F, C11H14F3NO3

Frequencies (harmonic, cm-1): 4, 32, 40, 44, 50, 62, 83, 108, 129, 168, 176, 218, 223, 254, 269, 299, 319, 358, 378, 410, 431, 443, 456, 498, 530, 573, 580, 627, 637, 659, 709, 762, 771, 818, 830, 836, 860, 867, 887, 919, 938, 944, 981, 1034, 1050, 1056, 1086, 1120, 1141, 1148, 1182, 1197, 1212, 1228, 1245, 1269, 1288, 1295, 1305, 1319, 1326, 1340, 1350, 1367, 1377, 1391, 1403, 1425, 1481, 1492, 1497, 1506, 1516, 1520, 1706, 2345, 3049, 3062, 3067, 3084, 3090, 3098, 3113, 3125, 3134, 3138, 3150, 3160, 3196, 3842
Zero-point energy: 650.2 kJ/mol
Entropy at 298.15 K (vibrations below 60 cm^-1 counted as 60): 585.0 J/(mol K)
Rotational constants (GHz): 0.712, 0.240, 0.221

## CCOC#C[C@@H]1CCC[C@]1(/C=N/O)OC(F)(F)F, C11H14F3NO3

Frequencies (harmonic, cm-1): 5, 35, 39, 46, 58, 75, 86, 106, 126, 153, 161, 184, 210, 247, 260, 320, 335, 351, 384, 392, 411, 433, 443, 470, 501, 537, 566, 579, 625, 645, 709, 728, 771, 792, 816, 826, 858, 917, 932, 938, 948, 986, 1010, 1033, 1041, 1059, 1086, 1120, 1143, 1187, 1191, 1199, 1229, 1247, 1262, 1268, 1278, 1284, 1296, 1312, 1327, 1334, 1336, 1361, 1386, 1407, 1426, 1443, 1493, 1496, 1504, 1506, 1519, 1523, 1703, 2349, 3037, 3049, 3064, 3074, 3082, 3090, 3116, 3126, 3132, 3134, 3137, 3150, 3150, 3841
Zero-point energy: 649.2 kJ/mol
Entropy at 298.15 K (vibrations below 60 cm^-1 counted as 60): 589.9 J/(mol K)
Rotational constants (GHz): 0.518, 0.241, 0.224

## CCOC#C[C@@H]1O[C@@](Cl)([C@@H](F)CCO)[C@](C)(C(F)(F)F)S1, C12H15ClF4O3S

Frequencies (harmonic, cm-1): 15, 20, 34, 35, 52, 60, 70, 93, 108, 129, 143, 144, 166, 193, 221, 235, 242, 256, 274, 292, 295, 299, 309, 333, 343, 368, 384, 414, 437, 454, 470, 483, 504, 544, 561, 566, 590, 607, 671, 723, 756, 771, 805, 827, 836, 882, 897, 926, 960, 996, 1009, 1045, 1061, 1085, 1091, 1105, 1116, 1121, 1142, 1151, 1174, 1198, 1213, 1224, 1241, 1250, 1272, 1300, 1315, 1335, 1347, 1381, 1383, 1395, 1406, 1417, 1421, 1424, 1427, 1473, 1493, 1506, 1506, 1513, 1520, 1520, 2340, 3039, 3050, 3056, 3062, 3068, 3095, 3104, 3114, 3124, 3128, 3135, 3141, 3154, 3161, 3843
Zero-point energy: 699.7 kJ/mol
Entropy at 298.15 K (vibrations below 60 cm^-1 counted as 60): 665.8 J/(mol K)
Rotational constants (GHz): 0.323, 0.181, 0.139

## CCOC#C[C@@H]1O[C@@](Cl)([C@H](F)CCO)[C@@](C)(C(F)(F)F)S1, C12H15ClF4O3S

Frequencies (harmonic, cm-1): 12, 25, 34, 42, 58, 64, 82, 95, 117, 133, 140, 172, 181, 192, 201, 209, 224, 254, 261, 265, 277, 288, 304, 330, 334, 346, 382, 413, 429, 437, 464, 480, 523, 551, 560, 580, 599, 607, 654, 698, 761, 781, 803, 819, 831, 860, 890, 932, 947, 1004, 1011, 1040, 1064, 1099, 1105, 1117, 1122, 1126, 1151, 1167, 1177, 1198, 1204, 1225, 1241, 1252, 1266, 1296, 1301, 1308, 1333, 1346, 1379, 1406, 1406, 1417, 1425, 1427, 1456, 1472, 1493, 1502, 1506, 1510, 1520, 1532, 2346, 3026, 3048, 3070, 3073, 3075, 3084, 3102, 3117, 3126, 3133, 3143, 3154, 3154, 3181, 3864
Zero-point energy: 699.5 kJ/mol
Entropy at 298.15 K (vibrations below 60 cm^-1 counted as 60): 664.6 J/(mol K)
Rotational constants (GHz): 0.412, 0.180, 0.150

## CCOC#Cc1c(CCO)nc(P(C)C)c(Cl)c1S(=O)(=O)CNN, C14H21ClN3O4PS

Frequencies (harmonic, cm-1): 14, 28, 32, 43, 50, 52, 60, 62, 83, 96, 108, 127, 130, 147, 153, 176, 181, 189, 210, 212, 221, 229, 242, 247, 252, 268, 281, 305, 316, 329, 338, 339, 375, 391, 403, 411, 425, 432, 456, 503, 524, 542, 556, 586, 607, 631, 675, 687, 717, 725, 736, 743, 787, 800, 821, 836, 852, 881, 888, 898, 908, 926, 933, 972, 991, 1016, 1047, 1081, 1094, 1100, 1122, 1151, 1166, 1194, 1203, 1217, 1240, 1262, 1262, 1291, 1300, 1315, 1325, 1330, 1336, 1358, 1367, 1375, 1392, 1401, 1424, 1428, 1443, 1451, 1458, 1463, 1474, 1480, 1482, 1494, 1505, 1517, 1518, 1530, 1533, 1572, 1668, 2321, 3026, 3035, 3038, 3051, 3064, 3066, 3076, 3102, 3121, 3123, 3126, 3130, 3135, 3138, 3143, 3145, 3159, 3456, 3564, 3584, 3819
Zero-point energy: 920.8 kJ/mol
Entropy at 298.15 K (vibrations below 60 cm^-1 counted as 60): 759.4 J/(mol K)
Rotational constants (GHz): 0.268, 0.149, 0.116

## CCOC#Cc1cn(CC)nc1C[C@@H]1CCC[C@@H](C)OC1, C17H26N2O2

Frequencies (harmonic, cm-1): 23, 33, 36, 41, 44, 63, 75, 83, 104, 110, 142, 165, 200, 216, 229, 249, 259, 274, 277, 294, 309, 337, 341, 370, 377, 386, 416, 441, 450, 458, 479, 522, 574, 585, 604, 646, 671, 722, 760, 783, 800, 814, 818, 842, 851, 858, 862, 912, 932, 967, 973, 984, 1005, 1029, 1035, 1062, 1083, 1087, 1103, 1110, 1118, 1120, 1127, 1147, 1159, 1178, 1186, 1198, 1203, 1240, 1249, 1271, 1284, 1288, 1310, 1318, 1325, 1354, 1358, 1368, 1378, 1379, 1388, 1391, 1400, 1401, 1404, 1413, 1418, 1419, 1423, 1426, 1477, 1486, 1488, 1489, 1491, 1494, 1498, 1499, 1502, 1505, 1507, 1513, 1516, 1518, 1523, 1603, 2338, 2974, 2998, 3002, 3026, 3031, 3034, 3041, 3041, 3048, 3051, 3063, 3063, 3072, 3074, 3077, 3079, 3085, 3118, 3119, 3119, 3125, 3131, 3131, 3145, 3146, 3260
Zero-point energy: 1079.1 kJ/mol
Entropy at 298.15 K (vibrations below 60 cm^-1 counted as 60): 652.5 J/(mol K)
Rotational constants (GHz): 0.392, 0.190, 0.148